# Bonds broken and formed (computed, gas phase, 298.15 K, bond dissociation enthalpies in kJ/mol, ±2 kJ/mol)

O=[N+]([O-])c1ccncc1 + [H][H] (hydrogen) → c1ccncc1 (pyridine) + O=[NH+][O-]: ΔH -32.5 kJ/mol
  broken: C-N in O=[N+]([O-])c1ccncc1 294.8, H-H in [H][H] (hydrogen) 435.4
  formed: C-H in c1ccncc1 (pyridine) 468.2, N-H in O=[NH+][O-] 294.5

OCc1cc(S)ccn1 + Cl (hydrogen chloride) → OCc1nccc(S)c1Cl + [H][H] (hydrogen): ΔH 62.9 kJ/mol
  broken: C-H in OCc1cc(S)ccn1 474.5, Cl-H in Cl (hydrogen chloride) 431.1
  formed: C-Cl in OCc1nccc(S)c1Cl 407.3, H-H in [H][H] (hydrogen) 435.4

OCc1ccnc(C2CC2)c1 + Cl (hydrogen chloride) → ClC1CC1 (chlorocyclopropane) + OCc1ccncc1: ΔH 62.5 kJ/mol
  broken: C-C in OCc1ccnc(C2CC2)c1 464.2, Cl-H in Cl (hydrogen chloride) 431.1
  formed: C-Cl in ClC1CC1 (chlorocyclopropane) 383.8, C-H in OCc1ccncc1 449.0